Tautomeric equilibria, computed (gas phase, 298.15 K, ±0.5 kcal/mol)

| tautomer A | tautomer B | ΔH (A to B) (kcal/mol) | ΔG (A to B) (kcal/mol) | B at equilibrium (%) |
| --- | --- | --- | --- | --- |
| C=CC(=N)C(O)OCCN | C=CC(N)C(=O)OCCN | -18.8 | -19.3 | >99 |
| C=CC(N)=C(O)OCCN | C=CC(N)C(=O)OCCN | -15.7 | -17.0 | >99 |